Reaction energies (computed, gas phase, 298.15 K, ±0.03 eV)

| reaction | ΔH (eV) | ΔG (eV) | log10 K |
| --- | --- | --- | --- |
| CC(=O)CNC(=O)COC(F)(F)F + chlorine, ClCl = CC(=O)CNC(=O)C(Cl)OC(F)(F)F + hydrogen chloride, Cl | -1.078 | -1.041 | 17.6 |